Computed tautomers (gas phase, 298.15 K, machine-learned potential, ±0.4 kcal/mol)

tautomer A: tautomer B; ΔH (A to B) (kcal/mol); ΔG (A to B) (kcal/mol)
- C=Cc1ccnc(CC)n1: C=CC1=NC(=CC)NC=C1; 22.9; 22.2
- C=Cc1ccnc(CC)n1: C=CC1=CC=NC(=CC)N1; 23.5; 22.6
- Cc1nn[nH]c1CN: Cc1[nH]nnc1CN; 0.7; 0.7
- Cc1nn[nH]c1CN: Cc1n[nH]nc1CN; -3.0; -3.1